## Enthalpies of homolysis, computed (gas phase, 298.15 K, from a machine-learned potential, ±0.5 kcal/mol)

### CC(=O)c1cncs1

bond: radicals formed | enthalpy of homolysis (kcal/mol)
C-H: CC(=O)c1[c]ncs1 + hydrogen atom, [H] | 113.9
C-H: CC(=O)c1cn[c]s1 + hydrogen atom, [H] | 111.6
C-C: acetyl radical, C[C]=O + [c]1cncs1 | 104.2
C-H: [CH2]C(=O)c1cncs1 + hydrogen atom, [H] | 96.7
C-C: methyl radical, [CH3] + O=[C]c1cncs1 | 85.6

### COC1CC(CN)CO1

C-H: COC1[CH]C(CN)CO1 + hydrogen atom, [H] | 100.0
N-H: COC1CC(C[NH])CO1 + hydrogen atom, [H] | 99.5
C-H: COC1C[C](CN)CO1 + hydrogen atom, [H] | 97.2
C-H: [CH2]OC1CC(CN)CO1 + hydrogen atom, [H] | 97.0
C-H: CO[C]1CC(CN)CO1 + hydrogen atom, [H] | 96.5
C-H: COC1CC(CN)[CH]O1 + hydrogen atom, [H] | 95.1
C-H: COC1CC([CH]N)CO1 + hydrogen atom, [H] | 91.6
C-O: methoxy radical, C[O] + NCC1C[CH]OC1 | 90.0
C-N: [CH2]C1COC(OC)C1 + amino radical, [NH2] | 85.7
C-O: methyl radical, [CH3] + NCC1COC([O])C1 | 83.9
C-C: COC1C[CH]CO1 + [CH2]N | 80.9